Calculated geometry of CCC(=O)/C=C(\O)P(C)C, C7H13O2P (isolated molecules, Å, at the energy minimum)

23
CCC(=O)/C=C(\O)P(C)C C7H13O2P
H 0.9923 -0.7542 -1.1598
H 1.6594 4.1320 -0.7066
H 3.0142 2.9297 1.4873
H -2.4708 -3.3877 -1.3161
H 1.9295 2.5856 -1.5427
H 3.1512 1.4959 0.4440
H 2.5295 1.3498 2.1037
C -2.1709 -2.0596 0.3590
C -0.6352 -0.0431 0.3674
C 2.5550 1.9795 1.2161
P 0.8400 2.3096 0.6427
H -2.0979 -2.1010 1.4489
H 0.3115 3.3212 -1.5041
C -0.9283 -1.3701 -0.1460
C 0.4709 0.6391 -0.0325
O 1.3397 0.1401 -0.9128
C 1.2280 3.1588 -0.9394
H -3.0168 -1.4001 0.1481
O -0.1884 -1.9216 -0.9680
C -2.3822 -3.4394 -0.2332
H -1.5413 -4.0907 -0.0060
H -3.2880 -3.8894 0.1680
H -1.3013 0.4156 1.0822

Rotational constants (GHz): 2.934, 0.482, 0.466